Bond strengths, calculated (gas phase, 298.15 K, machine-learned potential, ±0.5 kcal/mol)

CC(C)CC(C)CS:

{"bond": "C-H", "radicals_formed": "[CH2]C(C)CC(C)CS + [H] (hydrogen atom)", "bond_dissociation_enthalpy_kcal_per_mol": 101.7}
{"bond": "C-H", "radicals_formed": "[CH2]C(CS)CC(C)C + [H] (hydrogen atom)", "bond_dissociation_enthalpy_kcal_per_mol": 101.5}
{"bond": "C-H", "radicals_formed": "CC(C)[CH]C(C)CS + [H] (hydrogen atom)", "bond_dissociation_enthalpy_kcal_per_mol": 98.7}
{"bond": "C-H", "radicals_formed": "C[C](C)CC(C)CS + [H] (hydrogen atom)", "bond_dissociation_enthalpy_kcal_per_mol": 96.6}
{"bond": "C-H", "radicals_formed": "C[C](CS)CC(C)C + [H] (hydrogen atom)", "bond_dissociation_enthalpy_kcal_per_mol": 94.9}
{"bond": "C-H", "radicals_formed": "CC(C)CC(C)[CH]S + [H] (hydrogen atom)", "bond_dissociation_enthalpy_kcal_per_mol": 93.7}
{"bond": "C-C", "radicals_formed": "[CH3] (methyl radical) + C[CH]CC(C)CS", "bond_dissociation_enthalpy_kcal_per_mol": 88.0}
{"bond": "C-C", "radicals_formed": "C[CH]C (isopropyl radical) + [CH2]C(C)CS", "bond_dissociation_enthalpy_kcal_per_mol": 87.5}
{"bond": "C-C", "radicals_formed": "CC(C)C[CH]CS + [CH3] (methyl radical)", "bond_dissociation_enthalpy_kcal_per_mol": 87.2}
{"bond": "S-H", "radicals_formed": "CC(C)CC(C)C[S] + [H] (hydrogen atom)", "bond_dissociation_enthalpy_kcal_per_mol": 86.6}
{"bond": "C-C", "radicals_formed": "[CH2]C(C)C + C[CH]CS", "bond_dissociation_enthalpy_kcal_per_mol": 86.4}
{"bond": "C-C", "radicals_formed": "C[CH]CC(C)C + [CH2]S", "bond_dissociation_enthalpy_kcal_per_mol": 81.7}
{"bond": "C-S", "radicals_formed": "[CH2]C(C)CC(C)C + [SH] (sulfanyl radical)", "bond_dissociation_enthalpy_kcal_per_mol": 75.3}

CC(CBr)CBr:

{"bond": "C-H", "radicals_formed": "[CH2]C(CBr)CBr + [H] (hydrogen atom)", "bond_dissociation_enthalpy_kcal_per_mol": 102.1}
{"bond": "C-H", "radicals_formed": "CC([CH]Br)CBr + [H] (hydrogen atom)", "bond_dissociation_enthalpy_kcal_per_mol": 99.7}
{"bond": "C-H", "radicals_formed": "C[C](CBr)CBr + [H] (hydrogen atom)", "bond_dissociation_enthalpy_kcal_per_mol": 92.7}
{"bond": "C-C", "radicals_formed": "C[CH]CBr + [CH2]Br", "bond_dissociation_enthalpy_kcal_per_mol": 85.8}
{"bond": "C-C", "radicals_formed": "[CH3] (methyl radical) + BrC[CH]CBr", "bond_dissociation_enthalpy_kcal_per_mol": 85.7}
{"bond": "C-Br", "radicals_formed": "[CH2]C(C)CBr + [Br] (bromine atom)", "bond_dissociation_enthalpy_kcal_per_mol": 71.8}

CC(CBr)CC(=O)O:

{"bond": "O-H", "radicals_formed": "CC(CBr)CC([O])=O + [H] (hydrogen atom)", "bond_dissociation_enthalpy_kcal_per_mol": 110.4}
{"bond": "C-O", "radicals_formed": "CC(CBr)C[C]=O + [OH] (hydroxyl radical)", "bond_dissociation_enthalpy_kcal_per_mol": 109.9}
{"bond": "C-H", "radicals_formed": "[CH2]C(CBr)CC(=O)O + [H] (hydrogen atom)", "bond_dissociation_enthalpy_kcal_per_mol": 102.3}
{"bond": "C-H", "radicals_formed": "CC([CH]Br)CC(=O)O + [H] (hydrogen atom)", "bond_dissociation_enthalpy_kcal_per_mol": 99.5}
{"bond": "C-H", "radicals_formed": "CC([CH]C(=O)O)CBr + [H] (hydrogen atom)", "bond_dissociation_enthalpy_kcal_per_mol": 95.3}
{"bond": "C-H", "radicals_formed": "C[C](CBr)CC(=O)O + [H] (hydrogen atom)", "bond_dissociation_enthalpy_kcal_per_mol": 94.7}
{"bond": "C-C", "radicals_formed": "[CH2]C(C)CBr + O=[C]O", "bond_dissociation_enthalpy_kcal_per_mol": 93.9}
{"bond": "C-C", "radicals_formed": "C[CH]CC(=O)O + [CH2]Br", "bond_dissociation_enthalpy_kcal_per_mol": 89.6}
{"bond": "C-C", "radicals_formed": "[CH3] (methyl radical) + O=C(O)C[CH]CBr", "bond_dissociation_enthalpy_kcal_per_mol": 87.1}
{"bond": "C-C", "radicals_formed": "C[CH]CBr + [CH2]C(=O)O", "bond_dissociation_enthalpy_kcal_per_mol": 82.3}
{"bond": "C-Br", "radicals_formed": "[CH2]C(C)CC(=O)O + [Br] (bromine atom)", "bond_dissociation_enthalpy_kcal_per_mol": 72.4}